Calculated bond lengths and angles (gas phase, atoms numbered as in the SMILES, hydrogens last)

C#Cc1cc2c(NN)c(O)c(CCO)nc2cc1CCl

{"bond": "C1#C2", "length_angstrom": 1.207}
{"bond": "C2-C3", "length_angstrom": 1.430}
{"bond": "C3:C4", "length_angstrom": 1.380}
{"bond": "C4:C5", "length_angstrom": 1.413}
{"bond": "C5:C6", "length_angstrom": 1.425}
{"bond": "C6-N7", "length_angstrom": 1.404}
{"bond": "N7-N8", "length_angstrom": 1.424}
{"bond": "C6:C9", "length_angstrom": 1.381}
{"bond": "C9-O10", "length_angstrom": 1.354}
{"bond": "C9:C11", "length_angstrom": 1.422}
{"bond": "C11-C12", "length_angstrom": 1.503}
{"bond": "C12-C13", "length_angstrom": 1.518}
{"bond": "C13-O14", "length_angstrom": 1.414}
{"bond": "C11:N15", "length_angstrom": 1.315}
{"bond": "N15:C16", "length_angstrom": 1.361}
{"bond": "C16:C17", "length_angstrom": 1.412}
{"bond": "C17:C18", "length_angstrom": 1.372}
{"bond": "C18-C19", "length_angstrom": 1.492}
{"bond": "C19-Cl20", "length_angstrom": 1.797}
{"bond": "C18:C3", "length_angstrom": 1.423}
{"bond": "C16:C5", "length_angstrom": 1.415}
{"bond": "C1-H21", "length_angstrom": 1.062}
{"bond": "C4-H22", "length_angstrom": 1.081}
{"bond": "N7-H23", "length_angstrom": 1.008}
{"bond": "N8-H24", "length_angstrom": 1.015}
{"bond": "N8-H25", "length_angstrom": 1.010}
{"bond": "O10-H26", "length_angstrom": 0.976}
{"bond": "C12-H27", "length_angstrom": 1.093}
{"bond": "C12-H28", "length_angstrom": 1.092}
{"bond": "C13-H29", "length_angstrom": 1.094}
{"bond": "C13-H30", "length_angstrom": 1.088}
{"bond": "O14-H31", "length_angstrom": 0.964}
{"bond": "C17-H32", "length_angstrom": 1.082}
{"bond": "C19-H33", "length_angstrom": 1.085}
{"bond": "C19-H34", "length_angstrom": 1.086}

{"angle": "C1-C2-C3", "value_degrees": 179.4}
{"angle": "C2-C3-C4", "value_degrees": 119.6}
{"angle": "C2-C3-C18", "value_degrees": 120.3}
{"angle": "C4-C3-C18", "value_degrees": 120.0}
{"angle": "C3-C4-C5", "value_degrees": 121.4}
{"angle": "C4-C5-C6", "value_degrees": 123.7}
{"angle": "C4-C5-C16", "value_degrees": 118.4}
{"angle": "C6-C5-C16", "value_degrees": 117.9}
{"angle": "C5-C6-N7", "value_degrees": 119.6}
{"angle": "C5-C6-C9", "value_degrees": 117.9}
{"angle": "N7-C6-C9", "value_degrees": 122.3}
{"angle": "C6-N7-N8", "value_degrees": 115.1}
{"angle": "C6-C9-O10", "value_degrees": 123.7}
{"angle": "C6-C9-C11", "value_degrees": 119.9}

C#Cc1cc2c(c(F)n1)C[C@@](CC(F)(F)F)(C(=O)OCC)N2

{"bond": "C1#C2", "length_angstrom": 1.206}
{"bond": "C2-C3", "length_angstrom": 1.435}
{"bond": "C3:C4", "length_angstrom": 1.394}
{"bond": "C4:C5", "length_angstrom": 1.389}
{"bond": "C5:C6", "length_angstrom": 1.389}
{"bond": "C6:C7", "length_angstrom": 1.378}
{"bond": "C7-F8", "length_angstrom": 1.335}
{"bond": "C7:N9", "length_angstrom": 1.310}
{"bond": "C6-C10", "length_angstrom": 1.498}
{"bond": "C10-C11", "length_angstrom": 1.552}
{"bond": "C11-C12", "length_angstrom": 1.529}
{"bond": "C12-C13", "length_angstrom": 1.508}
{"bond": "C13-F14", "length_angstrom": 1.340}
{"bond": "C13-F15", "length_angstrom": 1.338}
{"bond": "C13-F16", "length_angstrom": 1.336}
{"bond": "C11-C17", "length_angstrom": 1.536}
{"bond": "C17=O18", "length_angstrom": 1.203}
{"bond": "C17-O19", "length_angstrom": 1.333}
{"bond": "O19-C20", "length_angstrom": 1.445}
{"bond": "C20-C21", "length_angstrom": 1.505}
{"bond": "C11-N22", "length_angstrom": 1.464}
{"bond": "N9:C3", "length_angstrom": 1.347}
{"bond": "N22-C5", "length_angstrom": 1.388}
{"bond": "C1-H23", "length_angstrom": 1.062}
{"bond": "C4-H24", "length_angstrom": 1.079}
{"bond": "C10-H25", "length_angstrom": 1.093}
{"bond": "C10-H26", "length_angstrom": 1.086}
{"bond": "C12-H27", "length_angstrom": 1.088}
{"bond": "C12-H28", "length_angstrom": 1.089}
{"bond": "C20-H29", "length_angstrom": 1.088}
{"bond": "C20-H30", "length_angstrom": 1.088}
{"bond": "C21-H31", "length_angstrom": 1.088}
{"bond": "C21-H32", "length_angstrom": 1.089}
{"bond": "C21-H33", "length_angstrom": 1.088}
{"bond": "N22-H34", "length_angstrom": 1.010}

{"angle": "C1-C2-C3", "value_degrees": 178.5}
{"angle": "C2-C3-C4", "value_degrees": 119.3}
{"angle": "C2-C3-N9", "value_degrees": 116.5}
{"angle": "C4-C3-N9", "value_degrees": 124.2}
{"angle": "C3-C4-C5", "value_degrees": 116.5}
{"angle": "C4-C5-C6", "value_degrees": 120.3}
{"angle": "C4-C5-N22", "value_degrees": 129.2}
{"angle": "C6-C5-N22", "value_degrees": 110.5}
{"angle": "C5-C6-C7", "value_degrees": 117.1}
{"angle": "C5-C6-C10", "value_degrees": 109.1}
{"angle": "C7-C6-C10", "value_degrees": 133.8}
{"angle": "C6-C7-F8", "value_degrees": 118.5}
{"angle": "C6-C7-N9", "value_degrees": 125.4}
{"angle": "F8-C7-N9", "value_degrees": 116.2}

C#Cc1cc2c(c3cc(O)ccc13)C[C@@H](OCC)[C@@](C)(OC)S2

{"bond": "C1#C2", "length_angstrom": 1.208}
{"bond": "C2-C3", "length_angstrom": 1.430}
{"bond": "C3:C4", "length_angstrom": 1.373}
{"bond": "C4:C5", "length_angstrom": 1.415}
{"bond": "C5:C6", "length_angstrom": 1.380}
{"bond": "C6:C7", "length_angstrom": 1.432}
{"bond": "C7:C8", "length_angstrom": 1.418}
{"bond": "C8:C9", "length_angstrom": 1.373}
{"bond": "C9-O10", "length_angstrom": 1.363}
{"bond": "C9:C11", "length_angstrom": 1.408}
{"bond": "C11:C12", "length_angstrom": 1.368}
{"bond": "C12:C13", "length_angstrom": 1.414}
{"bond": "C6-C14", "length_angstrom": 1.506}
{"bond": "C14-C15", "length_angstrom": 1.522}
{"bond": "C15-O16", "length_angstrom": 1.415}
{"bond": "O16-C17", "length_angstrom": 1.416}
{"bond": "C17-C18", "length_angstrom": 1.509}
{"bond": "C15-C19", "length_angstrom": 1.526}
{"bond": "C19-C20", "length_angstrom": 1.521}
{"bond": "C19-O21", "length_angstrom": 1.402}
{"bond": "O21-C22", "length_angstrom": 1.415}
{"bond": "C19-S23", "length_angstrom": 1.833}
{"bond": "C13:C3", "length_angstrom": 1.427}
{"bond": "S23-C5", "length_angstrom": 1.762}
{"bond": "C13:C7", "length_angstrom": 1.418}
{"bond": "C1-H24", "length_angstrom": 1.062}
{"bond": "C4-H25", "length_angstrom": 1.081}
{"bond": "C8-H26", "length_angstrom": 1.082}
{"bond": "O10-H27", "length_angstrom": 0.960}
{"bond": "C11-H28", "length_angstrom": 1.080}
{"bond": "C12-H29", "length_angstrom": 1.081}
{"bond": "C14-H30", "length_angstrom": 1.091}
{"bond": "C14-H31", "length_angstrom": 1.093}
{"bond": "C15-H32", "length_angstrom": 1.096}
{"bond": "C17-H33", "length_angstrom": 1.095}
{"bond": "C17-H34", "length_angstrom": 1.096}
{"bond": "C18-H35", "length_angstrom": 1.088}
{"bond": "C18-H36", "length_angstrom": 1.088}
{"bond": "C18-H37", "length_angstrom": 1.089}
{"bond": "C20-H38", "length_angstrom": 1.088}
{"bond": "C20-H39", "length_angstrom": 1.089}
{"bond": "C20-H40", "length_angstrom": 1.087}
{"bond": "C22-H41", "length_angstrom": 1.092}
{"bond": "C22-H42", "length_angstrom": 1.085}
{"bond": "C22-H43", "length_angstrom": 1.091}

{"angle": "C1-C2-C3", "value_degrees": 179.9}
{"angle": "C2-C3-C4", "value_degrees": 119.8}
{"angle": "C2-C3-C13", "value_degrees": 120.5}
{"angle": "C4-C3-C13", "value_degrees": 119.7}
{"angle": "C3-C4-C5", "value_degrees": 121.1}
{"angle": "C4-C5-C6", "value_degrees": 121.2}
{"angle": "C4-C5-S23", "value_degrees": 114.2}
{"angle": "C6-C5-S23", "value_degrees": 124.5}
{"angle": "C5-C6-C7", "value_degrees": 118.4}
{"angle": "C5-C6-C14", "value_degrees": 123.1}
{"angle": "C7-C6-C14", "value_degrees": 118.5}
{"angle": "C6-C7-C8", "value_degrees": 121.3}
{"angle": "C6-C7-C13", "value_degrees": 120.5}
{"angle": "C8-C7-C13", "value_degrees": 118.2}

C#Cc1cc2c(c3cc(O)ccc13)C[C@@H](OCC)[C@](C)(OC)S2

{"bond": "C1#C2", "length_angstrom": 1.208}
{"bond": "C2-C3", "length_angstrom": 1.430}
{"bond": "C3:C4", "length_angstrom": 1.372}
{"bond": "C4:C5", "length_angstrom": 1.417}
{"bond": "C5:C6", "length_angstrom": 1.380}
{"bond": "C6:C7", "length_angstrom": 1.432}
{"bond": "C7:C8", "length_angstrom": 1.418}
{"bond": "C8:C9", "length_angstrom": 1.373}
{"bond": "C9-O10", "length_angstrom": 1.362}
{"bond": "C9:C11", "length_angstrom": 1.407}
{"bond": "C11:C12", "length_angstrom": 1.369}
{"bond": "C12:C13", "length_angstrom": 1.414}
{"bond": "C6-C14", "length_angstrom": 1.505}
{"bond": "C14-C15", "length_angstrom": 1.524}
{"bond": "C15-O16", "length_angstrom": 1.415}
{"bond": "O16-C17", "length_angstrom": 1.417}
{"bond": "C17-C18", "length_angstrom": 1.509}
{"bond": "C15-C19", "length_angstrom": 1.529}
{"bond": "C19-C20", "length_angstrom": 1.514}
{"bond": "C19-O21", "length_angstrom": 1.402}
{"bond": "O21-C22", "length_angstrom": 1.418}
{"bond": "C19-S23", "length_angstrom": 1.843}
{"bond": "C13:C3", "length_angstrom": 1.428}
{"bond": "S23-C5", "length_angstrom": 1.758}
{"bond": "C13:C7", "length_angstrom": 1.418}
{"bond": "C1-H24", "length_angstrom": 1.062}
{"bond": "C4-H25", "length_angstrom": 1.081}
{"bond": "C8-H26", "length_angstrom": 1.082}
{"bond": "O10-H27", "length_angstrom": 0.960}
{"bond": "C11-H28", "length_angstrom": 1.080}
{"bond": "C12-H29", "length_angstrom": 1.081}
{"bond": "C14-H30", "length_angstrom": 1.094}
{"bond": "C14-H31", "length_angstrom": 1.091}
{"bond": "C15-H32", "length_angstrom": 1.096}
{"bond": "C17-H33", "length_angstrom": 1.097}
{"bond": "C17-H34", "length_angstrom": 1.095}
{"bond": "C18-H35", "length_angstrom": 1.088}
{"bond": "C18-H36", "length_angstrom": 1.089}
{"bond": "C18-H37", "length_angstrom": 1.088}
{"bond": "C20-H38", "length_angstrom": 1.088}
{"bond": "C20-H39", "length_angstrom": 1.089}
{"bond": "C20-H40", "length_angstrom": 1.087}
{"bond": "C22-H41", "length_angstrom": 1.091}
{"bond": "C22-H42", "length_angstrom": 1.086}
{"bond": "C22-H43", "length_angstrom": 1.092}

{"angle": "C1-C2-C3", "value_degrees": 180.0}
{"angle": "C2-C3-C4", "value_degrees": 119.8}
{"angle": "C2-C3-C13", "value_degrees": 120.4}
{"angle": "C4-C3-C13", "value_degrees": 119.8}
{"angle": "C3-C4-C5", "value_degrees": 121.1}
{"angle": "C4-C5-C6", "value_degrees": 121.0}
{"angle": "C4-C5-S23", "value_degrees": 114.2}
{"angle": "C6-C5-S23", "value_degrees": 124.9}
{"angle": "C5-C6-C7", "value_degrees": 118.7}
{"angle": "C5-C6-C14", "value_degrees": 122.9}
{"angle": "C7-C6-C14", "value_degrees": 118.5}
{"angle": "C6-C7-C8", "value_degrees": 121.4}
{"angle": "C6-C7-C13", "value_degrees": 120.4}
{"angle": "C8-C7-C13", "value_degrees": 118.2}